Reaction energies, calculated (gas phase, 298.15 K, from a machine-learned potential, ±2 kJ/mol)

reaction,reaction enthalpy (kJ/mol),ΔG (kJ/mol)
isobutene (C=C(C)C) + methyl nitrate (CO[N+](=O)[O-]) -> C=C(C)CO[N+](=O)[O-] + methane (C),-15.0,-8.4
CC(CO)CO[N+](=O)[O-] -> C=C(C)CO[N+](=O)[O-] + water (O),33.4,-13.0
CC(C)(Cl)CO[N+](=O)[O-] -> C=C(C)CO[N+](=O)[O-] + hydrogen chloride (Cl),71.9,25.7
C=C(C)CO + nitric acid (O[N+](=O)[O-]) -> C=C(C)CO[N+](=O)[O-] + water (O),-23.3,-17.4